## Heats of reaction (computed, isolated molecules, 298.15 K, ±0.8 kcal/mol)

{"reaction": "CC(C)(C)c1cccc(C(=O)CCl)c1 + ClCl ⇌ CC(C)(C)c1cc(C(=O)CCl)ccc1Cl + Cl", "type": "chlorination of the aromatic ring", "delta_h_kcal_per_mol": -25.9, "gibbs_energy_of_reaction_kcal_per_mol": -25.0, "log10_k": 18.3}
{"reaction": "CC(C)(C)c1cccc(C(=O)CCl)c1 + C ⇌ CC(=O)c1cccc(C(C)(C)C)c1 + CCl", "type": "exchange of groups with methane", "delta_h_kcal_per_mol": 0.1, "gibbs_energy_of_reaction_kcal_per_mol": -1.4, "log10_k": 1.1}
{"reaction": "CC(C)(C)c1cccc(C(=O)CCl)c1 + C#N ⇌ CC(C)(C)c1cccc(C(O)(C#N)CCl)c1", "type": "addition of hydrogen cyanide to the carbonyl group", "delta_h_kcal_per_mol": -10.7, "gibbs_energy_of_reaction_kcal_per_mol": 0.9, "log10_k": -0.6}
{"reaction": "CC(C)(C)c1cccc(C(=O)CCl)c1 + O[N+](=O)[O-] ⇌ CC(C)(C)c1ccc([N+](=O)[O-])c(C(=O)CCl)c1 + O", "type": "nitration of the aromatic ring with nitric acid", "delta_h_kcal_per_mol": -26.5, "gibbs_energy_of_reaction_kcal_per_mol": -24.8, "log10_k": 18.1}